Calculated enthalpies of isomers of C10H9NOS (isolated molecules, 298.15 K, from a machine-learned potential, ±2 kJ/mol):

| isomer | enthalpy above the lowest of these (kJ/mol) |
| --- | --- |
| COc1ccc(-c2ccncc2)s1 | 114 |
| Nc1ccc(Oc2ccccc2)s1 | 112 |
| Nc1ccc(-c2ccc(O)s2)cc1 | 48 |
| CSc1c[nH]c2cc(C=O)ccc12 | 32 |
| CSc1ccc2c(C=O)c[nH]c2c1 | 31 |
| CC(=O)c1c[nH]c2cc(S)ccc12 | 0 |